Calculated reaction enthalpies from bond strengths (isolated molecules, 298.15 K, bond dissociation enthalpies in kJ/mol, ±2 kJ/mol)

O=C(O)c1cnncn1 + O -> O=C(O)O + c1cnncn1
Broken: C-C in O=C(O)c1cnncn1 403, O-H in O 496
Formed: C-O in O=C(O)O 465, C-H in c1cnncn1 441
ΔH = 899 - 906 = -7 kJ/mol